# Stick-man cut from silver chloride, Ag26Cl26, computed

Root-mean-square spreads of the atoms along three axes (Å): as cut 6.7 × 2.9 × 1.3, relaxed 4.5 × 2.4 × 2.1

Energy released: 16.4 eV, ±2%